Tautomeric equilibria (calculated, isolated molecules, 298.15 K, ±2 kJ/mol)

tautomer A	tautomer B	ΔH (A to B) (kJ/mol)	ΔG (A to B) (kJ/mol)
CC(=O)CN(C)C(=O)CC1CC1	CC(O)=CN(C)C(=O)CC1CC1	27	31
CC(=O)CN(C)C(=O)CC1CC1	CC(=O)CN(C)C(O)=CC1CC1	93	94
CC(=O)CN(C)C(=O)CC1CC1	CC(O)=CN(C)C(O)=CC1CC1	119	123
CC(=O)CN(C)C(=O)CC1CC1	C=C(O)CN(C)C(=O)CC1CC1	36	42
NCC(N)C(=O)NCC1CC1	N=CC(N)C(O)NCC1CC1	102	103
NCC(N)C(=O)NCC1CC1	N=C(CN)C(O)NCC1CC1	103	105
NCC(N)C(=O)NCC1CC1	NC=C(N)C(O)NCC1CC1	105	104
NCC(N)C(=O)NCC1CC1	NCC(N)=C(O)NCC1CC1	115	114
CC(CCC(=O)O)C(N)=O	CC(CCC(=O)O)=C(N)O	87	87
CC(CCC(=O)O)C(N)=O	CC(CC=C(O)O)=C(N)O	198	196
CC(CCC(=O)O)C(N)=O	CC(CC=C(O)O)C(N)=O	86	87
CC(CCC(=O)O)C(N)=O	CC(CC=C(O)O)C(=N)O	145	148
COC(=O)C1CCCC(NC(C)=O)N1	C=C(O)NC1CCCC(=C(O)OC)N1	206	211
COC(=O)C1CCCC(NC(C)=O)N1	C=C(O)NC1CCCC(C(=O)OC)N1	97	105
COC(=O)C1CCCC(NC(C)=O)N1	COC(=O)C1CCCC(N=C(C)O)N1	40	45
COC(=O)C1CCCC(NC(C)=O)N1	COC(O)=C1CCCC(N=C(C)O)N1	155	157
Cc1ccc(CC(C#N)CC=O)cc1	Cc1ccc(CC(C#N)C=CO)cc1	35	36
COCC(=O)c1cccc(C(C)C)c1	COC=C(O)c1cccc(C(C)C)c1	28	27
N#Cc1ccc(CC(=O)C=CF)cc1	N#Cc1ccc(C=C(O)C=CF)cc1	18	21
NC(=O)c1nnc[nH]1	N=C(O)c1nc[nH]n1	49	50
NC(=O)c1nnc[nH]1	N=C(O)c1nnc[nH]1	53	55
NC(=O)c1nnc[nH]1	N=C(O)c1ncn[nH]1	40	41
NC(=O)c1nnc[nH]1	N=C(O)C1N=CN=N1	180	180
C=CC1CCCC(OC(C)=O)C1	C=CC1CCCC(OC(=C)O)C1	111	115
CNC(=O)CCC(=O)O	CN=C(O)CCC(=O)O	55	58
CNC(=O)CCC(=O)O	CNC(O)=CC=C(O)O	185	187
CNC(=O)CCC(=O)O	CNC(O)=CCC(=O)O	93	97
CNC(=O)CCC(=O)O	CNC(=O)CC=C(O)O	84	86
CN(C[Si](C)(C)C)C(=O)CS	CN(C[Si](C)(C)C)C(O)C=S	118	121
CN(C[Si](C)(C)C)C(=O)CS	CN(C[Si](C)(C)C)C(O)=CS	76	79